Enthalpies of isomers of C7H12BNO3 (calculated, gas phase, 298.15 K, from a machine-learned potential, ±0.01 eV)

isomer	ΔH relative to the lowest isomer listed (eV)
O=C(CB(O)O)/N=C\C1CCC1	0.048
O=C(CB(O)O)/N=C/C1CCC1	0.000